Conformers, computed (gas phase, atoms numbered as in the SMILES, hydrogens last, ±0.1 kcal/mol)

O=CCOC(=O)/C=C/C1CCC1

{"conformer": "1", "shape": "O1-C2-C3-O4 -1°; C2-C3-O4-C5 -76°; C3-O4-C5-O6 -5°; O4-C5-C7-C8 179°; C7-C8-C9-C10 -130°", "energy_above_the_lowest_kcal_per_mol": 0.00}
{"conformer": "2", "shape": "O1-C2-C3-O4 2°; C2-C3-O4-C5 75°; C3-O4-C5-O6 5°; O4-C5-C7-C8 180°; C7-C8-C9-C10 115°", "energy_above_the_lowest_kcal_per_mol": 0.15}
{"conformer": "3", "shape": "O1-C2-C3-O4 1°; C2-C3-O4-C5 76°; C3-O4-C5-O6 5°; O4-C5-C7-C8 4°; C7-C8-C9-C10 -128°", "energy_above_the_lowest_kcal_per_mol": 0.54}
{"conformer": "4", "shape": "O1-C2-C3-O4 163°; C2-C3-O4-C5 167°; C3-O4-C5-O6 -1°; O4-C5-C7-C8 -2°; C7-C8-C9-C10 -129°", "energy_above_the_lowest_kcal_per_mol": 1.33}

O=CCOC(=O)/C=C\C1CCC1

{"conformer": "1", "shape": "O1-C2-C3-O4 -177°; C2-C3-O4-C5 69°; C3-O4-C5-O6 -2°; O4-C5-C7-C8 -177°; C7-C8-C9-C10 133°", "energy_above_the_lowest_kcal_per_mol": 0.00}
{"conformer": "2", "shape": "O1-C2-C3-O4 -1°; C2-C3-O4-C5 -74°; C3-O4-C5-O6 -5°; O4-C5-C7-C8 -171°; C7-C8-C9-C10 136°", "energy_above_the_lowest_kcal_per_mol": 0.19}
{"conformer": "3", "shape": "O1-C2-C3-O4 -169°; C2-C3-O4-C5 -176°; C3-O4-C5-O6 0°; O4-C5-C7-C8 175°; C7-C8-C9-C10 -134°", "energy_above_the_lowest_kcal_per_mol": 0.94}
{"conformer": "4", "shape": "O1-C2-C3-O4 2°; C2-C3-O4-C5 78°; C3-O4-C5-O6 8°; O4-C5-C7-C8 33°; C7-C8-C9-C10 145°", "energy_above_the_lowest_kcal_per_mol": 1.36}
{"conformer": "5", "shape": "O1-C2-C3-O4 2°; C2-C3-O4-C5 -172°; C3-O4-C5-O6 -1°; O4-C5-C7-C8 -9°; C7-C8-C9-C10 -164°", "energy_above_the_lowest_kcal_per_mol": 1.99}

O=CCOC(=O)/C=C/Cc1ccccc1

{"conformer": "1", "shape": "O1-C2-C3-O4 2°; C2-C3-O4-C5 75°; C3-O4-C5-O6 5°; O4-C5-C7-C8 -180°; C7-C8-C9-C10 0°", "energy_above_the_lowest_kcal_per_mol": 0.00}
{"conformer": "2", "shape": "O1-C2-C3-O4 -1°; C2-C3-O4-C5 -76°; C3-O4-C5-O6 -5°; O4-C5-C7-C8 176°; C7-C8-C9-C10 -122°", "energy_above_the_lowest_kcal_per_mol": 0.47}
{"conformer": "3", "shape": "O1-C2-C3-O4 1°; C2-C3-O4-C5 75°; C3-O4-C5-O6 5°; O4-C5-C7-C8 -179°; C7-C8-C9-C10 -120°", "energy_above_the_lowest_kcal_per_mol": 0.53}
{"conformer": "4", "shape": "O1-C2-C3-O4 170°; C2-C3-O4-C5 174°; C3-O4-C5-O6 0°; O4-C5-C7-C8 -180°; C7-C8-C9-C10 1°", "energy_above_the_lowest_kcal_per_mol": 0.68}
{"conformer": "5", "shape": "O1-C2-C3-O4 2°; C2-C3-O4-C5 74°; C3-O4-C5-O6 6°; O4-C5-C7-C8 2°; C7-C8-C9-C10 119°", "energy_above_the_lowest_kcal_per_mol": 1.00}

O=CCOC(=O)/C=C\Cc1ccccc1

{"conformer": "1", "shape": "O1-C2-C3-O4 0°; C2-C3-O4-C5 75°; C3-O4-C5-O6 6°; O4-C5-C7-C8 167°; C7-C8-C9-C10 108°", "energy_above_the_lowest_kcal_per_mol": 0.00}
{"conformer": "2", "shape": "O1-C2-C3-O4 2°; C2-C3-O4-C5 75°; C3-O4-C5-O6 5°; O4-C5-C7-C8 171°; C7-C8-C9-C10 105°", "energy_above_the_lowest_kcal_per_mol": 0.02}
{"conformer": "3", "shape": "O1-C2-C3-O4 3°; C2-C3-O4-C5 76°; C3-O4-C5-O6 6°; O4-C5-C7-C8 9°; C7-C8-C9-C10 106°", "energy_above_the_lowest_kcal_per_mol": 0.87}